Conformers, computed (gas phase, atoms numbered as in the SMILES, hydrogens last, machine-learned potential, ±0.004 eV)

C#CC/C=C/C(=C)S(C)(=O)=O:

conformer: shape | energy above the lowest (eV)
- 1: C2-C3-C4-C5 3°; C4-C5-C6-C7 -168°; C5-C6-S8-C9 67° | 0.000
- 2: C2-C3-C4-C5 118°; C4-C5-C6-C7 -171°; C5-C6-S8-C9 67° | 0.031
- 3: C2-C3-C4-C5 1°; C4-C5-C6-C7 -40°; C5-C6-S8-C9 -66° | 0.043
- 4: C2-C3-C4-C5 121°; C4-C5-C6-C7 167°; C5-C6-S8-C9 -67° | 0.063

C#CC/C=C\C(=C)S(C)(=O)=O:

- 1: C2-C3-C4-C5 -100°; C4-C5-C6-C7 45°; C5-C6-S8-C9 69° | 0.000
- 2: C2-C3-C4-C5 127°; C4-C5-C6-C7 55°; C5-C6-S8-C9 69° | 0.013
- 3: C2-C3-C4-C5 118°; C4-C5-C6-C7 62°; C5-C6-S8-C9 68° | 0.015
- 4: C2-C3-C4-C5 117°; C4-C5-C6-C7 64°; C5-C6-S8-C9 68° | 0.015

CN(C)CC(=S)S(C)(=O)=O:

- 1: C1-N2-C4-C5 -77°; N2-C4-C5-S6 -11°; C4-C5-S7-C8 170° | 0.000
- 2: C1-N2-C4-C5 73°; N2-C4-C5-S6 -133°; C4-C5-S7-C8 157° | 0.012
- 3: C1-N2-C4-C5 148°; N2-C4-C5-S6 108°; C4-C5-S7-C8 96° | 0.028
- 4: C1-N2-C4-C5 -68°; N2-C4-C5-S6 70°; C4-C5-S7-C8 -178° | 0.028
- 5: C1-N2-C4-C5 59°; N2-C4-C5-S6 -90°; C4-C5-S7-C8 150° | 0.044

C#C[C@@H]1C[N@@]1CCO:

- 1: C4-N5-C6-C7 161°; N5-C6-C7-O8 59°; C6-C7-O8-H17 -46° | 0.000
- 2: C4-N5-C6-C7 -94°; N5-C6-C7-O8 -59°; C6-C7-O8-H17 44°; hydrogen bond O8-H···N5 2.30 Å | 0.010
- 3: C4-N5-C6-C7 155°; N5-C6-C7-O8 -72°; C6-C7-O8-H17 165° | 0.085
- 4: C4-N5-C6-C7 -90°; N5-C6-C7-O8 71°; C6-C7-O8-H17 -171° | 0.089
- 5: C4-N5-C6-C7 158°; N5-C6-C7-O8 -178°; C6-C7-O8-H17 -175° | 0.107